**Calculated bonds broken and formed (gas phase, 298.15 K, bond dissociation enthalpies in kJ/mol, machine-learned potential, ±2 kJ/mol)**

Cc1ccc(C(N)=O)nc1 + F → CF + NC(=O)c1ccccn1: ΔH 71.0 kJ/mol
  broken: C-C in Cc1ccc(C(N)=O)nc1 438.2, F-H in F 570.3
  formed: C-F in CF 461.5, C-H in NC(=O)c1ccccn1 476.0